Enthalpies of homolysis, computed (isolated molecules, 298.15 K, from a machine-learned potential, ±0.6 kcal/mol)

CSC(Br)CC=O

| bond | radicals formed | enthalpy of homolysis (kcal/mol) |
| --- | --- | --- |
| C-H | [CH2]SC(Br)CC=O + [H] (hydrogen atom) | 95.6 |
| C-H | CS[C](Br)CC=O + [H] (hydrogen atom) | 92.0 |
| C-H | CSC(Br)[CH]C=O + [H] (hydrogen atom) | 90.5 |
| C-H | CSC(Br)C[C]=O + [H] (hydrogen atom) | 89.9 |
| C-C | [CH2]C(Br)SC + [CH]=O (formyl radical) | 80.4 |
| C-C | CS[CH]Br + [CH2]C=O | 75.5 |
| C-S | [CH3] (methyl radical) + O=CCC([S])Br | 75.2 |
| C-S | C[S] + O=CC[CH]Br | 71.6 |
| C-Br | CS[CH]CC=O + [Br] (bromine atom) | 62.5 |

CC(=O)NCOC(=O)NCC(C)(C)C

| bond | radicals formed | enthalpy of homolysis (kcal/mol) |
| --- | --- | --- |
| N-H | CC(=O)[N]COC(=O)NCC(C)(C)C + [H] (hydrogen atom) | 110.8 |
| N-H | CC(=O)NCOC(=O)[N]CC(C)(C)C + [H] (hydrogen atom) | 108.3 |
| C-N | CC(=O)NCO[C]=O + CC(C)(C)C[NH] | 103.5 |
| C-H | [CH2]C(C)(C)CNC(=O)OCNC(C)=O + [H] (hydrogen atom) | 102.1 |
| C-O | CC(=O)NC[O] + CC(C)(C)CN[C]=O | 101.3 |
| C-N | CC([NH])=O + [CH2]OC(=O)NCC(C)(C)C | 99.8 |
| C-N | CC(=O)NCOC([NH])=O + [CH2]C(C)(C)C | 99.2 |
| C-N | C[C]=O (acetyl radical) + CC(C)(C)CNC(=O)OC[NH] | 98.7 |
| C-H | [CH2]C(=O)NCOC(=O)NCC(C)(C)C + [H] (hydrogen atom) | 98.4 |
| C-H | CC(=O)N[CH]OC(=O)NCC(C)(C)C + [H] (hydrogen atom) | 98.2 |
| C-H | CC(=O)NCOC(=O)N[CH]C(C)(C)C + [H] (hydrogen atom) | 95.4 |
| C-C | [CH3] (methyl radical) + CC(C)(C)CNC(=O)OCN[C]=O | 89.0 |
| C-C | C[C](C)CNC(=O)OCNC(C)=O + [CH3] (methyl radical) | 88.4 |
| C-O | [CH2]NC(C)=O + CC(C)(C)CNC([O])=O | 87.3 |
| C-C | [CH2]NC(=O)OCNC(C)=O + C[C](C)C (tert-butyl radical) | 82.3 |

C#CCC(=O)C=CC(O)CC#N

| bond | radicals formed | enthalpy of homolysis (kcal/mol) |
| --- | --- | --- |
| C-H | [C]#CCC(=O)C=CC(O)CC#N + [H] (hydrogen atom) | 133.9 |
| C-C | C#CCC(=O)C=CC([CH2])O + [C]#N | 121.6 |
| C-C | [C]#C + [CH2]C(=O)C=CC(O)CC#N | 117.0 |
| C-H | C#CCC(=O)[C]=CC(O)CC#N + [H] (hydrogen atom) | 109.5 |
| O-H | C#CCC(=O)C=CC([O])CC#N + [H] (hydrogen atom) | 109.3 |
| C-H | C#CCC(=O)C=[C]C(O)CC#N + [H] (hydrogen atom) | 107.6 |
| C-C | [CH]=CC(=O)CC#C + N#CC[CH]O | 99.1 |
| C-C | C#CC[C]=O + [CH]=CC(O)CC#N | 97.9 |
| C-H | C#CCC(=O)C=CC(O)[CH]C#N + [H] (hydrogen atom) | 94.7 |
| C-H | C#C[CH]C(=O)C=CC(O)CC#N + [H] (hydrogen atom) | 83.3 |
| C-O | C#CCC(=O)C=C[CH]CC#N + [OH] (hydroxyl radical) | 79.6 |
| C-C | C#C[CH2] + N#CCC(O)C=C[C]=O | 72.6 |
| C-H | C#CCC(=O)C=C[C](O)CC#N + [H] (hydrogen atom) | 67.2 |
| C-C | C#CCC(=O)C=C[CH]O + [CH2]C#N | 51.8 |

CC(=O)CP(C)c1cc(O)nc(NC(=O)NC2CCCCCC2)n1

| bond | radicals formed | enthalpy of homolysis (kcal/mol) |
| --- | --- | --- |
| C-H | CC(=O)CP(C)c1[c]c(O)nc(NC(=O)NC2CCCCCC2)n1 + [H] (hydrogen atom) | 117.5 |
| C-O | CC(=O)CP(C)c1c[c]nc(NC(=O)NC2CCCCCC2)n1 + [OH] (hydroxyl radical) | 116.5 |
| C-N | CC(=O)CP(C)c1cc(O)n[c]n1 + [NH]C(=O)NC1CCCCCC1 | 114.8 |
| N-H | CC(=O)CP(C)c1cc(O)nc(NC(=O)[N]C2CCCCCC2)n1 + [H] (hydrogen atom) | 112.4 |
| N-H | CC(=O)CP(C)c1cc(O)nc([N]C(=O)NC2CCCCCC2)n1 + [H] (hydrogen atom) | 108.0 |
| O-H | CC(=O)CP(C)c1cc([O])nc(NC(=O)NC2CCCCCC2)n1 + [H] (hydrogen atom) | 101.5 |
| C-N | CC(=O)CP(C)c1cc(O)nc(N[C]=O)n1 + [NH]C1CCCCCC1 | 101.3 |
| C-H | CC(=O)CP(C)c1cc(O)nc(NC(=O)NC2[CH]CCCCC2)n1 + [H] (hydrogen atom) | 99.0 |
| C-H | [CH2]P(CC(C)=O)c1cc(O)nc(NC(=O)NC2CCCCCC2)n1 + [H] (hydrogen atom) | 98.7 |
| C-H | CC(=O)CP(C)c1cc(O)nc(NC(=O)NC2C[CH]CCCC2)n1 + [H] (hydrogen atom) | 96.6 |
| C-H | CC(=O)CP(C)c1cc(O)nc(NC(=O)NC2CC[CH]CCC2)n1 + [H] (hydrogen atom) | 96.5 |
| C-H | [CH2]C(=O)CP(C)c1cc(O)nc(NC(=O)NC2CCCCCC2)n1 + [H] (hydrogen atom) | 96.2 |
| C-N | CC(=O)CP(C)c1cc(O)nc([NH])n1 + O=[C]NC1CCCCCC1 | 95.9 |
| C-N | CC(=O)CP(C)c1cc(O)nc(NC([NH])=O)n1 + [CH]1CCCCCC1 | 95.7 |
| C-H | CC(=O)[CH]P(C)c1cc(O)nc(NC(=O)NC2CCCCCC2)n1 + [H] (hydrogen atom) | 94.4 |
| C-H | CC(=O)CP(C)c1cc(O)nc(NC(=O)N[C]2CCCCCC2)n1 + [H] (hydrogen atom) | 94.1 |
| C-C | [CH3] (methyl radical) + CP(C[C]=O)c1cc(O)nc(NC(=O)NC2CCCCCC2)n1 | 85.8 |
| C-P | C[P]CC(C)=O + O=C(Nc1n[c]cc(O)n1)NC1CCCCCC1 | 83.0 |
| C-C | C[C]=O (acetyl radical) + [CH2]P(C)c1cc(O)nc(NC(=O)NC2CCCCCC2)n1 | 80.6 |
| C-P | CC(=O)C[P]c1cc(O)nc(NC(=O)NC2CCCCCC2)n1 + [CH3] (methyl radical) | 74.4 |
| C-P | [CH2]C(C)=O + C[P]c1cc(O)nc(NC(=O)NC2CCCCCC2)n1 | 67.0 |

CC(=O)C1CC(CO)CO1

| bond | radicals formed | enthalpy of homolysis (kcal/mol) |
| --- | --- | --- |
| O-H | CC(=O)C1CC(C[O])CO1 + [H] (hydrogen atom) | 105.8 |
| C-H | CC(=O)C1[CH]C(CO)CO1 + [H] (hydrogen atom) | 98.5 |
| C-H | CC(=O)C1C[C](CO)CO1 + [H] (hydrogen atom) | 98.2 |
| C-H | [CH2]C(=O)C1CC(CO)CO1 + [H] (hydrogen atom) | 95.7 |
| C-H | CC(=O)C1CC(CO)[CH]O1 + [H] (hydrogen atom) | 94.6 |
| C-H | CC(=O)C1CC([CH]O)CO1 + [H] (hydrogen atom) | 94.4 |
| C-O | [CH2]C1COC(C(C)=O)C1 + [OH] (hydroxyl radical) | 94.4 |
| C-C | [CH3] (methyl radical) + O=[C]C1CC(CO)CO1 | 85.8 |
| C-C | CC(=O)C1C[CH]CO1 + [CH2]O | 85.5 |
| C-H | CC(=O)[C]1CC(CO)CO1 + [H] (hydrogen atom) | 79.7 |
| C-C | C[C]=O (acetyl radical) + OCC1C[CH]OC1 | 78.3 |

CC(=O)C(C)(C)CS(C)(=O)=O

| bond | radicals formed | enthalpy of homolysis (kcal/mol) |
| --- | --- | --- |
| C-H | [CH2]S(=O)(=O)CC(C)(C)C(C)=O + [H] (hydrogen atom) | 104.6 |
| C-H | [CH2]C(C)(CS(C)(=O)=O)C(C)=O + [H] (hydrogen atom) | 101.7 |
| C-H | CC(=O)C(C)(C)[CH]S(C)(=O)=O + [H] (hydrogen atom) | 100.2 |
| C-H | [CH2]C(=O)C(C)(C)CS(C)(=O)=O + [H] (hydrogen atom) | 96.9 |
| C-C | [CH3] (methyl radical) + CC(C)([C]=O)CS(C)(=O)=O | 85.9 |
| C-C | C[C](C)C(C)=O + [CH2]S(C)(=O)=O | 81.2 |
| C-C | C[C]=O (acetyl radical) + C[C](C)CS(C)(=O)=O | 78.3 |
| C-C | C[C](CS(C)(=O)=O)C(C)=O + [CH3] (methyl radical) | 76.2 |
| C-S | [CH2]C(C)(C)C(C)=O + C[S](=O)=O | 72.7 |
| C-S | CC(=O)C(C)(C)C[S](=O)=O + [CH3] (methyl radical) | 72.4 |

CCNS(=O)(=O)c1cccc(C(=O)O)c1

| bond | radicals formed | enthalpy of homolysis (kcal/mol) |
| --- | --- | --- |
| C-H | CCNS(=O)(=O)c1[c]c(C(=O)O)ccc1 + [H] (hydrogen atom) | 115.2 |
| C-H | CCNS(=O)(=O)c1[c]ccc(C(=O)O)c1 + [H] (hydrogen atom) | 114.5 |
| C-H | CCNS(=O)(=O)c1cc[c]c(C(=O)O)c1 + [H] (hydrogen atom) | 114.5 |
| C-H | CCNS(=O)(=O)c1c[c]cc(C(=O)O)c1 + [H] (hydrogen atom) | 113.5 |
| O-H | CCNS(=O)(=O)c1cccc(C([O])=O)c1 + [H] (hydrogen atom) | 110.3 |
| C-O | CCNS(=O)(=O)c1cccc([C]=O)c1 + [OH] (hydroxyl radical) | 110.1 |
| C-C | CCNS(=O)(=O)c1c[c]ccc1 + O=[C]O | 106.4 |
| C-H | [CH2]CNS(=O)(=O)c1cccc(C(=O)O)c1 + [H] (hydrogen atom) | 102.2 |
| N-H | CC[N]S(=O)(=O)c1cccc(C(=O)O)c1 + [H] (hydrogen atom) | 101.6 |
| C-H | C[CH]NS(=O)(=O)c1cccc(C(=O)O)c1 + [H] (hydrogen atom) | 94.4 |
| C-N | [CH2]C (ethyl radical) + [NH]S(=O)(=O)c1cccc(C(=O)O)c1 | 89.8 |
| C-C | [CH3] (methyl radical) + [CH2]NS(=O)(=O)c1cccc(C(=O)O)c1 | 85.8 |
| C-S | CCN[S](=O)=O + O=C(O)c1c[c]ccc1 | 84.3 |
| N-S | CC[NH] + O=C(O)c1cccc([S](=O)=O)c1 | 74.9 |

COC(=O)C1C=CCCC1C(C)(C)C

| bond | radicals formed | enthalpy of homolysis (kcal/mol) |
| --- | --- | --- |
| C-H | COC(=O)C1[C]=CCCC1C(C)(C)C + [H] (hydrogen atom) | 110.0 |
| C-H | COC(=O)C1C=[C]CCC1C(C)(C)C + [H] (hydrogen atom) | 109.5 |
| C-H | [CH2]C(C)(C)C1CCC=CC1C(=O)OC + [H] (hydrogen atom) | 101.5 |
| C-O | C[O] (methoxy radical) + CC(C)(C)C1CCC=CC1[C]=O | 100.1 |
| C-H | [CH2]OC(=O)C1C=CCCC1C(C)(C)C + [H] (hydrogen atom) | 99.4 |
| C-H | COC(=O)C1C=CC[CH]C1C(C)(C)C + [H] (hydrogen atom) | 98.6 |
| C-H | COC(=O)C1C=CCC[C]1C(C)(C)C + [H] (hydrogen atom) | 96.6 |
| C-O | [CH3] (methyl radical) + CC(C)(C)C1CCC=CC1C([O])=O | 87.4 |
| C-H | COC(=O)C1C=C[CH]CC1C(C)(C)C + [H] (hydrogen atom) | 85.1 |
| C-C | COC(=O)C1C=CCCC1[C](C)C + [CH3] (methyl radical) | 84.6 |
| C-C | COC(=O)C1[CH]CCC=C1 + C[C](C)C (tert-butyl radical) | 83.7 |
| C-H | COC(=O)[C]1C=CCCC1C(C)(C)C + [H] (hydrogen atom) | 79.8 |
| C-C | CO[C]=O + CC(C)(C)C1[CH]C=CCC1 | 76.2 |